Computed reaction thermochemistry (isolated molecules, 298.15 K, ±0.7 kcal/mol)

reaction	type	reaction enthalpy (kcal/mol)
C=CC(=C)c1ccc(F)cc1 + nitric acid (O[N+](=O)[O-]) -> C=CC(=C)c1ccc(F)c([N+](=O)[O-])c1 + water (O)	nitration of the aromatic ring with nitric acid	-24.0
C=CC(=C)c1ccc(F)cc1 + hydrogen ([H][H]) -> C=CC(C)c1ccc(F)cc1	hydrogenation of the C=C bond	-25.2
C=CC(=C)c1ccc(F)cc1 + nitric acid (O[N+](=O)[O-]) -> C=CC(=C)c1ccc(F)cc1[N+](=O)[O-] + water (O)	nitration of the aromatic ring with nitric acid	-26.6
C=CC(=C)c1ccc(F)cc1 + bromine (BrBr) -> C=CC(Br)(CBr)c1ccc(F)cc1	addition of bromine to the C=C bond	-22.2
C=CC(=C)c1ccc(F)cc1 + bromine (BrBr) -> C=C(c1ccc(F)cc1)C(Br)CBr	addition of bromine to the C=C bond	-26.2
C=CC(=C)c1ccc(F)cc1 + chlorine (ClCl) -> C=CC(=C)c1ccc(F)cc1Cl + hydrogen chloride (Cl)	chlorination of the aromatic ring	-28.6
C=CC(=C)c1ccc(F)cc1 + water (O) -> C=CC(CO)c1ccc(F)cc1	addition of water to the C=C bond	-3.9
C=CC(=C)c1ccc(F)cc1 + 1,3-butadiene (C=CC=C) -> C=C(c1ccc(F)cc1)C1CC=CCC1	Diels-Alder reaction with 1,3-butadiene	-37.2
C#Cc1cnc(C(F)(F)F)cn1 + chlorine (ClCl) -> C#Cc1ncc(C(F)(F)F)nc1Cl + hydrogen chloride (Cl)	chlorination of the aromatic ring	-28.1
C#Cc1cnc(C(F)(F)F)cn1 + chlorine (ClCl) -> C#Cc1cnc(C(F)(F)F)c(Cl)n1 + hydrogen chloride (Cl)	chlorination of the aromatic ring	-26.1
C#Cc1cnc(C(F)(F)F)cn1 + nitric acid (O[N+](=O)[O-]) -> C#Cc1ncc(C(F)(F)F)nc1[N+](=O)[O-] + water (O)	nitration of the aromatic ring with nitric acid	-20.0
C#Cc1cnc(C(F)(F)F)cn1 + methane (C) -> acetylene (C#C) + Cc1cnc(C(F)(F)F)cn1	exchange of groups with methane	3.4
C#Cc1cnc(C(F)(F)F)cn1 + hydrogen ([H][H]) -> C=Cc1cnc(C(F)(F)F)cn1	hydrogenation of the C#C bond to C=C	-45.1
C#Cc1cnc(C(F)(F)F)cn1 + nitric acid (O[N+](=O)[O-]) -> C#Cc1cnc(C(F)(F)F)c([N+](=O)[O-])n1 + water (O)	nitration of the aromatic ring with nitric acid	-19.0
COc1oc(SC)cc1S + chlorine (ClCl) -> COc1oc(SCCl)cc1S + hydrogen chloride (Cl)	chlorination of a saturated carbon	-26.8
COc1oc(SC)cc1S + chlorine (ClCl) -> COc1oc(SC)c(Cl)c1S + hydrogen chloride (Cl)	chlorination of the aromatic ring	-26.7
COc1oc(SC)cc1S + nitric acid (O[N+](=O)[O-]) -> COc1oc(SC)c([N+](=O)[O-])c1S + water (O)	nitration of the aromatic ring with nitric acid	-26.2
COc1oc(SC)cc1S + chlorine (ClCl) -> CSc1cc(S)c(OCCl)o1 + hydrogen chloride (Cl)	chlorination of a saturated carbon	-29.3
COc1oc(SC)cc1S + hydrogen peroxide (OO) -> COc1oc(S(C)=O)cc1S + water (O)	oxidation of the sulfur atom with hydrogen peroxide	-46.3
CCC1CN(N)CCO1 + chlorine (ClCl) -> CCC1CN(N)CC(Cl)O1 + hydrogen chloride (Cl)	chlorination of a saturated carbon	-32.3
CCC1CN(N)CCO1 + chlorine (ClCl) -> NN1CCOC(CCCl)C1 + hydrogen chloride (Cl)	chlorination of a saturated carbon	-27.8
CCC1CN(N)CCO1 + methane (C) -> ethane (CC) + CC1CN(N)CCO1	exchange of groups with methane	2.6
NCC1C(=O)NC(=O)C1C=O + hydrogen peroxide (OO) -> NCC1C(=O)NC(=O)C1C(=O)O + water (O)	oxidation of the C(=O)-H group with hydrogen peroxide	-88.4
NCC1C(=O)NC(=O)C1C=O + chlorine (ClCl) -> NC(Cl)C1C(=O)NC(=O)C1C=O + hydrogen chloride (Cl)	chlorination of a saturated carbon	-32.9
NCC1C(=O)NC(=O)C1C=O + methane (C) -> CC1C(=O)NC(=O)C1C=O + methylamine (CN)	exchange of groups with methane	7.0
NCC1C(=O)NC(=O)C1C=O + methylamine (CN) -> CN=CC1C(=O)NC(=O)C1CN + water (O)	imine formation with methylamine	-6.3
NCC1C(=O)NC(=O)C1C=O + chlorine (ClCl) -> NCC1C(=O)NC(=O)C1(Cl)C=O + hydrogen chloride (Cl)	chlorination of a saturated carbon	-23.1
NCC1C(=O)NC(=O)C1C=O + hydrogen cyanide (C#N) -> N#CC(O)C1C(=O)NC(=O)C1CN	addition of hydrogen cyanide to the carbonyl group	-14.7
NCC1C(=O)NC(=O)C1C=O + water (O) -> NCC1C(=O)NC(=O)C1C(O)O	hydration of the carbonyl group	-11.0
NCC1C(=O)NC(=O)C1C=O + methanol (CO) -> COC(O)C1C(=O)NC(=O)C1CN	addition of methanol to the carbonyl group	-12.8
CC(=O)C(C)C#N + hydroxylamine (NO) -> CC(=NO)C(C)C#N + water (O)	oxime formation	-11.2
CC(=O)C(C)C#N + water (O) -> CC(=O)C(C)C(N)=O	addition of water to the C≡N bond	-19.5
CC(=O)C(C)C#N + chlorine (ClCl) -> CC(=O)C(C#N)CCl + hydrogen chloride (Cl)	chlorination of a saturated carbon	-25.7
CC(=O)C(C)C#N + methanol (CO) -> COC(C)(O)C(C)C#N	addition of methanol to the carbonyl group	-10.5
CC(=O)C(C)C#N + methane (C) -> acetonitrile (CC#N) + 2-butanone (CCC(C)=O)	exchange of groups with methane	0.1
CC(=O)C(C)C#N + water (O) -> CC(C#N)C(C)(O)O	hydration of the carbonyl group	-6.9
CC(=O)C(C)C#N + methane (C) -> CC(C)C#N + acetaldehyde (CC=O)	exchange of groups with methane	6.8
CC(=O)C(C)C#N + methylamine (CN) -> CN=C(C)C(C)C#N + water (O)	imine formation with methylamine	-1.3